# Geometry (computed, gas phase, Å, at the energy minimum)

## CC[C@H]1CS[C@H](COC2([N+](=O)[O-])CCSCC2)C1, C12H21NO3S2

39
CC[C@H]1CS[C@H](COC2([N+](=O)[O-])CCSCC2)C1 C12H21NO3S2
H 0.933 -0.344 -2.029
H 1.840 -1.882 3.134
H -2.903 1.071 -1.294
H -0.857 3.335 -4.163
S -2.812 3.516 -2.873
H 0.226 -2.105 -0.420
H -3.889 3.305 -0.788
C -0.877 1.610 -1.129
H 0.519 1.836 -2.744
H 0.851 -3.861 1.039
O -0.218 2.441 0.993
C -1.039 3.264 -3.092
H 1.492 0.643 -0.661
C 3.014 -2.215 1.363
C 0.967 -1.362 -0.124
C 0.981 -3.534 2.073
H -0.497 4.072 -2.606
C -0.356 -3.553 2.800
O -0.567 0.313 -0.749
C -0.556 1.909 -2.585
H -2.283 3.988 -0.579
C -2.331 1.823 -0.752
H 3.539 -3.156 1.516
H -0.247 -3.207 3.828
H 3.659 -1.394 1.670
H -1.092 -2.915 2.311
H -2.420 1.625 0.315
H -0.155 -1.019 1.698
N -0.024 2.542 -0.206
O 0.800 3.282 -0.721
C -2.850 3.210 -1.095
H 1.653 -4.259 2.539
H 1.341 -0.108 1.574
C 0.883 -1.079 1.374
S 2.634 -2.052 -0.414
C 1.672 -2.171 2.093
H -0.766 -4.561 2.829
C 0.777 -0.124 -0.971
H -1.043 1.115 -3.154

Rotational constants (GHz): 0.746, 0.160, 0.152

## CC[C@H]1CS[C@@H](COC2([N+](=O)[O-])CCSCC2)C1, C12H21NO3S2

39
CC[C@H]1CS[C@@H](COC2([N+](=O)[O-])CCSCC2)C1 C12H21NO3S2
H -0.784 -0.299 0.492
C -0.116 1.746 -2.901
H 0.233 1.132 2.501
H 2.939 -0.745 0.993
H 0.806 2.179 -2.509
C -0.760 0.952 -1.773
H 0.966 0.940 4.882
H -1.200 -1.470 -3.004
O 0.185 0.059 -1.313
N -1.029 2.003 -0.654
C 1.529 -0.581 2.601
H 2.350 -0.168 3.194
O -0.137 2.202 0.152
C 0.250 0.159 2.995
O -2.096 2.595 -0.685
H -0.790 0.872 4.758
H 1.611 -1.859 -0.524
C 0.195 0.859 -4.098
H 0.900 0.078 -3.819
C -2.091 0.323 -2.163
C -0.226 -0.837 -0.276
H -2.771 1.109 -2.480
C 0.131 0.351 4.501
S -1.290 0.111 -4.803
H 0.640 1.452 -4.895
C 1.035 -1.446 0.304
S 0.577 -2.804 1.435
H -2.536 -0.167 -1.296
H -0.618 -0.397 2.632
C -1.891 -0.679 -3.294
H 0.128 -0.602 5.030
C 1.891 -0.469 1.117
H -0.864 -1.621 -0.689
H -2.842 -1.139 -3.557
H -0.792 2.550 -3.192
C 1.432 -2.082 2.871
H 0.854 -2.316 3.763
H 2.418 -2.534 2.963
H 1.764 0.545 0.740

Rotational constants (GHz): 0.623, 0.199, 0.171

## CC[C@H]1CS[C@H](Cc2nccnc2C=O)[C@@]1(SC)N(C)C, C15H23N3OS2

44
CC[C@H]1CS[C@H](Cc2nccnc2C=O)[C@@]1(SC)N(C)C C15H23N3OS2
H -4.095 1.858 -0.918
C -3.251 -0.108 -0.521
H 0.268 -3.530 0.840
H -2.235 1.542 1.320
C 4.022 -0.081 0.273
H -2.907 -2.052 0.983
N -1.202 -0.982 1.616
S 0.107 1.772 0.838
N 2.077 2.277 -1.936
C -4.062 0.867 -1.368
H -3.631 0.966 -2.365
H -1.426 0.509 -1.417
H 1.506 -2.558 0.008
H 5.034 0.061 0.685
H -3.690 -0.177 0.475
O 3.398 -1.103 0.451
C -2.164 -2.065 1.769
C 0.588 -3.127 -0.117
C 2.994 3.239 -1.964
C 2.334 1.198 -1.185
H -5.089 0.521 -1.479
S -0.714 -2.139 -0.881
H 2.775 4.105 -2.576
H -0.693 -1.294 3.587
N 4.480 2.075 -0.538
C -1.791 0.320 -0.403
C 1.252 0.159 -1.135
H 1.674 -0.821 -1.350
H 0.531 -1.920 2.482
C 3.563 1.098 -0.507
C 0.548 0.106 0.231
H 0.548 0.410 -1.923
C -0.789 -0.678 0.242
H 0.775 -3.954 -0.800
H -1.954 2.480 -0.167
C 4.186 3.153 -1.252
H -1.691 -3.055 1.757
H -2.669 -1.942 2.727
H -3.304 -1.101 -0.972
H 1.247 -0.326 0.941
H 0.365 -0.166 2.765
H 4.913 3.952 -1.272
C -0.179 -1.100 2.647
C -1.649 1.607 0.405

Rotational constants (GHz): 0.428, 0.200, 0.169

## CC[C@H]1CS[C@H](Cl)[C@H]1C#N, C7H10ClNS

20
CC[C@H]1CS[C@H](Cl)[C@H]1C#N C7H10ClNS
H -0.300 0.295 1.939
H 1.597 -0.304 -0.711
C -0.448 -0.613 1.350
H 0.534 -2.523 1.057
C 0.645 -1.625 1.666
H -1.418 -1.019 1.639
H 1.092 1.598 -2.497
H 1.637 -1.213 1.480
N 1.453 2.468 0.768
C -0.514 -0.245 -0.126
C -1.632 0.746 -0.433
Cl 0.603 -0.570 -3.219
S -1.260 1.483 -2.058
H -2.602 0.257 -0.475
H -1.662 1.539 0.314
H -0.675 -1.148 -0.720
C 1.160 1.559 0.116
C 0.419 0.840 -2.114
H 0.608 -1.922 2.712
C 0.765 0.397 -0.687

Rotational constants (GHz): 1.217, 0.756, 0.682

## CC[C@H]1CS[C@H](Cl)[C@@H]1C#N, C7H10ClNS

20
CC[C@H]1CS[C@H](Cl)[C@@H]1C#N C7H10ClNS
H -1.111 -2.119 -1.616
H -0.129 1.531 1.224
H -1.369 -0.588 -2.450
C 0.128 -0.145 -0.098
C 0.706 0.748 -1.196
S 2.166 1.601 -0.506
H -2.716 -1.397 -1.661
H -0.020 1.501 -1.502
C -1.356 -0.432 -0.283
C 1.919 0.968 1.158
H -1.707 -1.020 0.567
H 1.008 0.175 -2.068
Cl 2.952 -0.450 1.535
H 0.681 -1.087 -0.078
C 0.062 -0.170 2.399
H -1.904 0.514 -0.261
C -1.654 -1.175 -1.578
H 2.187 1.729 1.882
C 0.436 0.594 1.211
N -0.279 -0.778 3.321

Rotational constants (GHz): 1.142, 0.863, 0.585

## CC[C@H]1CS[C@H](O)C[C@H](C(F)(F)F)[C@@H]([Si](C)(C)C)C1, C13H25F3OSSi

44
CC[C@H]1CS[C@H](O)C[C@H](C(F)(F)F)[C@@H]([Si](C)(C)C)C1 C13H25F3OSSi
H -2.652 -1.840 -1.596
C 2.044 1.996 1.316
H 0.387 0.867 -3.150
C 0.470 -0.057 1.328
C -1.073 1.788 -1.904
Si -0.902 -2.245 0.101
H 2.737 1.336 1.842
C 0.627 1.471 1.562
C 1.618 -0.987 -1.747
H 1.454 -0.525 1.417
H -1.219 2.409 -2.792
H -0.143 -4.510 0.673
H 1.020 -3.754 -0.419
C -2.102 -2.214 1.542
H -1.138 0.063 -0.047
H -2.799 -1.377 1.457
H 2.305 1.940 0.259
H 0.456 1.615 2.636
H -1.300 -2.715 -2.326
F 2.401 -1.484 -0.779
H 3.286 3.726 1.703
C -0.192 -0.482 0.012
O -2.325 1.355 -1.412
H -0.126 -0.451 2.153
F 2.434 -0.414 -2.646
H -1.601 -2.140 2.508
C -1.909 -2.623 -1.428
C 2.244 3.427 1.798
C 0.367 -3.574 0.433
H -2.446 -3.564 -1.291
H -1.438 1.847 0.959
H 0.993 -3.310 1.287
H -0.949 -0.187 -2.691
H 1.961 3.528 2.848
C 0.620 0.005 -1.203
S -0.247 2.979 -0.784
H -2.846 2.141 -1.220
H -2.691 -3.133 1.549
C -0.251 0.565 -2.319
C -0.466 2.337 0.912
H -0.558 3.262 1.481
H 1.254 0.830 -0.878
F 1.049 -2.035 -2.363
H 1.648 4.133 1.220

Rotational constants (GHz): 0.385, 0.249, 0.239